Computed heats of reaction (isolated molecules, 298.15 K, machine-learned potential, ±0.03 eV):

reaction: ΔH (eV) | Gibbs energy of reaction (eV)
C=CC=COCC=C + ethylene (C=C) → C=CCOC1C=CCCC1: -1.600 | -0.990